Computed electron affinities of radicals (isolated molecules, 298.15 K, ±0.5 kcal/mol)

| radical | anion | electron affinity (kcal/mol) |
| --- | --- | --- |
| [CH2]C(=O)Nc1cccs1 | [CH2-]C(=O)Nc1cccs1 | 46.7 |
| [CH2]C(=O)Oc1ccc(N(C)C)s1 | [CH2-]C(=O)Oc1ccc(N(C)C)s1 | 50.5 |
| [CH2]C(=O)Nc1ccc(S)s1 | [CH2-]C(=O)Nc1ccc(S)s1 | 51.2 |
| [CH2]C(=O)Oc1ccc(C(C)(C)C)s1 | [CH2-]C(=O)Oc1ccc(C(C)(C)C)s1 | 52.0 |
| CC(=O)Nc1ccc([S])s1 | CC(=O)Nc1ccc([S-])s1 | 52.1 |
| [CH2]C(=O)Oc1ccc(C2CO2)s1 | [CH2-]C(=O)Oc1ccc(C2CO2)s1 | 54.7 |
| [CH2]C(=O)Oc1ccc(CF)s1 | [CH2-]C(=O)Oc1ccc(CF)s1 | 56.6 |
| [CH2]S(=O)(=O)c1ccc(OC(C)=O)s1 | [CH2-]S(=O)(=O)c1ccc(OC(C)=O)s1 | 57.5 |
| CC(=O)[N]c1cccs1 | CC(=O)[N-]c1cccs1 | 58.1 |
| [CH2]C(=O)Oc1ccc(C(N)=O)s1 | [CH2-]C(=O)Oc1ccc(C(N)=O)s1 | 59.7 |
| [CH2]C(=O)Oc1ccc(-c2ccncc2)s1 | [CH2-]C(=O)Oc1ccc(-c2ccncc2)s1 | 60.5 |
| CC(=O)[N]c1ccc(S)s1 | CC(=O)[N-]c1ccc(S)s1 | 60.5 |
| [CH2]C(=O)Oc1ccc(C(F)(F)F)s1 | [CH2-]C(=O)Oc1ccc(C(F)(F)F)s1 | 61.2 |
| [CH2]C(=O)Oc1ccc(C=O)s1 | [CH2-]C(=O)Oc1ccc(C=O)s1 | 63.1 |
| [CH2]C(=O)Oc1ccc(S(C)(=O)=O)s1 | [CH2-]C(=O)Oc1ccc(S(C)(=O)=O)s1 | 64.6 |
| [CH2]C(=O)Oc1ccc(C#N)s1 | [CH2-]C(=O)Oc1ccc(C#N)s1 | 64.7 |
| CC(=O)Oc1ccc(C([NH])=O)s1 | CC(=O)Oc1ccc(C([NH-])=O)s1 | 75.8 |